Cube of single atoms of C and N, C17N2, calculated

Start (Å):
C 0.09 -0.02 -0.03
C 1.41 -0.10 0.13
C 3.01 -0.05 0.07
C 3.13 1.23 0.01
C 3.11 2.77 -0.01
C 1.95 2.96 -0.02
C 0.53 3.16 -0.08
C -0.09 2.06 0.01
C -0.11 -0.09 2.28
C 2.16 -0.02 3.13
C 3.06 0.51 3.14
C 3.18 1.94 3.22
C 2.77 3.14 3.05
C 1.31 3.11 3.09
C -0.13 2.92 3.02
C 0.04 1.53 3.19
N 3.20 -0.04 1.51
C 3.00 3.10 1.56
N -0.04 3.15 1.54

Relaxed: C17N2
Energy released: 3325 kJ/mol, ±2%

Relaxed positions (Å):
C (0.56, 0.66, -0.41); C (1.71, 0.14, -0.31); C (2.87, 0.11, 0.42); C (3.31, 1.46, 0.77); C (3.07, 2.79, 0.26); C (1.81, 3.47, 0.29); C (0.49, 3.15, 0.06); C (0.09, 1.85, -0.01); C (0.80, 0.53, 4.08); C (1.85, 0.03, 3.64); C (2.79, 0.17, 2.59); C (3.14, 1.54, 2.18); C (2.60, 2.86, 2.56); C (1.25, 2.72, 2.94); C (0.02, 2.47, 2.33); C (0.40, 1.72, 3.43); N (2.70, -0.66, 1.57); C (2.72, 3.61, 1.35); N (-0.57, 2.66, 1.08)

Heart of single atoms of H, H20

Start (Å):
H -0.05 0.99 0.02
H 0.46 1.88 -0.06
H 1.34 2.31 0.06
H 2.22 2.37 -0.04
H 3.04 1.67 -0.11
H 3.19 0.68 -0.02
H 2.93 -0.14 0.02
H 2.38 -1.02 -0.01
H 1.52 -1.68 -0.01
H 0.93 -2.35 -0.07
H 0.21 -3.08 -0.02
H -0.91 -2.41 0.03
H -1.58 -1.60 -0.05
H -2.37 -0.85 -0.08
H -2.88 -0.17 0.08
H -3.24 0.71 -0.05
H -3.09 1.72 0.04
H -2.33 2.27 -0.03
H -1.28 2.37 -0.04
H -0.61 1.78 0.05

Relaxed: 10 H2
Energy released: 329 kcal/mol, ±2%

Ladder of single atoms of H, O and S, H4S6O6

Start (Å):
S (-0.03, 0.00, -0.05); O (-0.06, 1.37, -0.10); S (0.11, 3.73, 0.05); O (-0.10, 4.95, 0.03); H (0.08, 6.12, 0.04); S (0.06, 7.42, 0.09); O (2.60, 0.11, 0.03); H (2.57, 1.24, -0.04); S (2.60, 2.50, 0.06); O (2.61, 3.70, 0.02); H (2.59, 4.99, -0.09); S (2.59, 6.15, -0.10); O (2.55, 7.45, -0.04); H (1.24, 1.41, 0.12); S (1.27, 3.88, 0.06); O (1.26, 6.33, -0.00)

Relaxed: H2S5O4 and H2SO2
Energy released: 83.5 eV, ±2%

Heated to 2200 K, 1.5 ps at each temperature: HS3O2, H2SO2, SO2 (sulfur dioxide) and HS

Spring of single atoms of H, H24

Start (Å):
H (1.24, 1.02, 0.16); H (0.37, 1.66, 0.47); H (-0.60, 1.51, 0.63); H (-1.33, 0.86, 0.84); H (-1.61, -0.13, 1.09); H (-1.14, -0.97, 1.21); H (-0.34, -1.53, 1.43); H (0.62, -1.41, 1.70); H (1.49, -0.70, 1.95); H (1.60, 0.24, 2.00); H (1.16, 1.10, 2.35); H (0.16, 1.55, 2.55); H (-0.87, 1.41, 2.69); H (-1.39, 0.56, 2.89); H (-1.54, -0.47, 3.07); H (-1.02, -1.28, 3.41); H (-0.10, -1.61, 3.62); H (0.91, -1.30, 3.77); H (1.47, -0.36, 3.97); H (1.51, 0.55, 4.29); H (0.83, 1.30, 4.37); H (-0.04, 1.59, 4.61); H (-1.04, 1.21, 4.87); H (-1.53, 0.31, 5.02)

Relaxed: 12 H2 (hydrogen)
Energy released: 1348 kJ/mol, ±2%